## Calculated conformers (isolated molecules, atoms numbered as in the SMILES, hydrogens last, from a machine-learned potential, ±0.4 kJ/mol)

### CCc1ncc(B(O)O)cc1C=O

| conformer | shape | energy above the lowest (kJ/mol) |
| --- | --- | --- |
| 1 | C1-C2-C3-N4 -95°; C5-C6-B7-O8 177°; C6-B7-O8-H20 180°; C6-B7-O9-H21 -1°; C10-C11-C12-O13 175° | 0.00 |
| 2 | C1-C2-C3-N4 96°; C5-C6-B7-O8 -180°; C6-B7-O8-H20 -180°; C6-B7-O9-H21 180°; C10-C11-C12-O13 -1° | 9.02 |
| 3 | C1-C2-C3-N4 1°; C5-C6-B7-O8 0°; C6-B7-O8-H20 -180°; C6-B7-O9-H21 -180°; C10-C11-C12-O13 0° | 12.33 |

### CCc1ncc(CC(N)=O)cn1

| conformer | shape | energy above the lowest (kJ/mol) |
| --- | --- | --- |
| 1 | C1-C2-C3-N4 -103°; C5-C6-C7-C8 -96°; C6-C7-C8-N9 11°; C7-C8-N9-H21 -180° | 0.00 |
| 2 | C1-C2-C3-N4 85°; C5-C6-C7-C8 -65°; C6-C7-C8-N9 -104°; C7-C8-N9-H21 172° | 1.80 |
| 3 | C1-C2-C3-N4 98°; C5-C6-C7-C8 -111°; C6-C7-C8-N9 120°; C7-C8-N9-H21 -5° | 1.87 |
| 4 | C1-C2-C3-N4 -95°; C5-C6-C7-C8 -64°; C6-C7-C8-N9 -108°; C7-C8-N9-H21 174° | 1.87 |
| 5 | C1-C2-C3-N4 -82°; C5-C6-C7-C8 -111°; C6-C7-C8-N9 117°; C7-C8-N9-H21 -4° | 2.01 |

### CCc1ncc(C[C@H]2CC[C@H](Br)[C@H](Cc3cnsn3)C2)cn1

| conformer | shape | energy above the lowest (kJ/mol) |
| --- | --- | --- |
| 1 | C1-C2-C3-N4 -84°; C5-C6-C7-C8 -75°; C6-C7-C8-C9 176°; C11-C13-C14-C15 54°; C13-C14-C15-C16 -114°; C7 on C8 axial; Br12 on C11 axial; C14 on C13 equatorial | 0.00 |
| 2 | C1-C2-C3-N4 -92°; C5-C6-C7-C8 104°; C6-C7-C8-C9 178°; C11-C13-C14-C15 55°; C13-C14-C15-C16 -114°; C7 on C8 axial; Br12 on C11 axial; C14 on C13 equatorial | 0.03 |
| 3 | C1-C2-C3-N4 -91°; C5-C6-C7-C8 -102°; C6-C7-C8-C9 64°; C11-C13-C14-C15 54°; C13-C14-C15-C16 -113°; C7 on C8 axial; Br12 on C11 axial; C14 on C13 equatorial | 1.36 |
| 4 | C1-C2-C3-N4 98°; C5-C6-C7-C8 -103°; C6-C7-C8-C9 62°; C11-C13-C14-C15 167°; C13-C14-C15-C16 116°; C7 on C8 axial; Br12 on C11 axial; C14 on C13 equatorial | 4.69 |

### CCc1ncc(C[C@H]2CC[C@H](Br)[C@@H](Cc3cnsn3)C2)cn1

| conformer | shape | energy above the lowest (kJ/mol) |
| --- | --- | --- |
| 1 | C1-C2-C3-N4 106°; C5-C6-C7-C8 -79°; C6-C7-C8-C9 177°; C11-C13-C14-C15 179°; C13-C14-C15-C16 75°; C7 on C8 equatorial; Br12 on C11 equatorial; C14 on C13 equatorial | 0.00 |
| 2 | C1-C2-C3-N4 -100°; C5-C6-C7-C8 95°; C6-C7-C8-C9 175°; C11-C13-C14-C15 55°; C13-C14-C15-C16 -97°; C7 on C8 equatorial; Br12 on C11 equatorial; C14 on C13 equatorial | 0.10 |
| 3 | C1-C2-C3-N4 74°; C5-C6-C7-C8 -102°; C6-C7-C8-C9 62°; C11-C13-C14-C15 57°; C13-C14-C15-C16 -93°; C7 on C8 equatorial; Br12 on C11 equatorial; C14 on C13 equatorial | 0.67 |
| 4 | C1-C2-C3-N4 -82°; C5-C6-C7-C8 -77°; C6-C7-C8-C9 175°; C11-C13-C14-C15 -180°; C13-C14-C15-C16 -123°; C7 on C8 equatorial; Br12 on C11 equatorial; C14 on C13 equatorial | 3.21 |
| 5 | C1-C2-C3-N4 -88°; C5-C6-C7-C8 -91°; C6-C7-C8-C9 -65°; C11-C13-C14-C15 180°; C13-C14-C15-C16 -115°; C7 on C8 equatorial; Br12 on C11 equatorial; C14 on C13 equatorial | 4.71 |

### CCc1ncc(C[C@H]2CC[C@@H](Br)[C@@H](Cc3cnsn3)C2)cn1

| conformer | shape | energy above the lowest (kJ/mol) |
| --- | --- | --- |
| 1 | C1-C2-C3-N4 -88°; C5-C6-C7-C8 -75°; C6-C7-C8-C9 175°; C11-C13-C14-C15 -53°; C13-C14-C15-C16 116°; C7 on C8 equatorial; Br12 on C11 axial; C14 on C13 equatorial | 0.00 |
| 2 | C1-C2-C3-N4 85°; C5-C6-C7-C8 74°; C6-C7-C8-C9 63°; C11-C13-C14-C15 -54°; C13-C14-C15-C16 114°; C7 on C8 equatorial; Br12 on C11 axial; C14 on C13 equatorial | 0.36 |
| 3 | C1-C2-C3-N4 -104°; C5-C6-C7-C8 75°; C6-C7-C8-C9 62°; C11-C13-C14-C15 -54°; C13-C14-C15-C16 113°; C7 on C8 equatorial; Br12 on C11 axial; C14 on C13 equatorial | 0.54 |
| 4 | C1-C2-C3-N4 -100°; C5-C6-C7-C8 -90°; C6-C7-C8-C9 -63°; C11-C13-C14-C15 -53°; C13-C14-C15-C16 110°; C7 on C8 equatorial; Br12 on C11 axial; C14 on C13 equatorial | 2.20 |
| 5 | C1-C2-C3-N4 79°; C5-C6-C7-C8 75°; C6-C7-C8-C9 62°; C11-C13-C14-C15 -169°; C13-C14-C15-C16 -125°; C7 on C8 equatorial; Br12 on C11 axial; C14 on C13 equatorial | 3.79 |

### CCc1ncc(N(N)C(C)=O)c(Cl)c1Cl

| conformer | shape | energy above the lowest (kJ/mol) |
| --- | --- | --- |
| 1 | C1-C2-C3-N4 -94°; C5-C6-N7-N8 104°; C6-N7-N8-H22 -126°; C6-N7-C9-C10 16° | 0.00 |
| 2 | C1-C2-C3-N4 -94°; C5-C6-N7-N8 -106°; C6-N7-N8-H22 125°; C6-N7-C9-C10 -17° | 0.03 |
| 3 | C1-C2-C3-N4 -95°; C5-C6-N7-N8 106°; C6-N7-N8-H22 -64°; C6-N7-C9-C10 -172° | 5.46 |